# Conformers of C=C(C)C(=O)CC#CC (computed, gas phase, atoms numbered as in the SMILES, hydrogens last, ±0.1 kcal/mol)

| conformer | shape | energy above the lowest (kcal/mol) |
| --- | --- | --- |
| 1 | C1-C2-C4-O5 -178°; C2-C4-C6-C7 69° | 0.00 |
| 2 | C1-C2-C4-O5 -177°; C2-C4-C6-C7 68° | 0.02 |
| 3 | C1-C2-C4-O5 -179°; C2-C4-C6-C7 180° | 0.84 |
| 4 | C1-C2-C4-O5 16°; C2-C4-C6-C7 66° | 1.77 |
| 5 | C1-C2-C4-O5 18°; C2-C4-C6-C7 65° | 1.77 |